Conformers of C(=N/CCSc1nn[nH]n1)/[C@@H]1C[C@@H]2CCCSC[C@H]2S1 (calculated, gas phase, atoms numbered as in the SMILES, hydrogens last, machine-learned potential, ±0.004 eV)

conformer: shape, relative energy (eV)
- 1: C1-N2-C3-C4 92°; N2-C3-C4-S5 177°; C3-C4-S5-C6 76°; C4-S5-C6-N7 10°; N2-C1-C11-C12 -141°, 0.000
- 2: C1-N2-C3-C4 124°; N2-C3-C4-S5 178°; C3-C4-S5-C6 76°; C4-S5-C6-N7 66°; N2-C1-C11-C12 63°, 0.082
- 3: C1-N2-C3-C4 177°; N2-C3-C4-S5 -65°; C3-C4-S5-C6 -79°; C4-S5-C6-N7 3°; N2-C1-C11-C12 -129°, 0.103
- 4: C1-N2-C3-C4 92°; N2-C3-C4-S5 177°; C3-C4-S5-C6 -177°; C4-S5-C6-N7 178°; N2-C1-C11-C12 -130°, 0.177
- 5: C1-N2-C3-C4 101°; N2-C3-C4-S5 62°; C3-C4-S5-C6 78°; C4-S5-C6-N7 3°; N2-C1-C11-C12 -136°, 0.187